Bond lengths and angles (computed, gas phase, atoms numbered as in the SMILES, hydrogens last):

O=C(/C=C/[C@@H](O)[C@H]1CO1)c1cccs1

bond: length (Å)
O1=C2: 1.221
C2-C3: 1.485
C3=C4: 1.333
C4-C5: 1.500
C5-O6: 1.406
C5-C7: 1.518
C7-C8: 1.457
C8-O9: 1.440
C2-C10: 1.470
C10:C11: 1.376
C11:C12: 1.415
C12:C13: 1.370
C13:S14: 1.705
O9-C7: 1.428
S14:C10: 1.719

angle: value (degrees)
O1-C2-C3: 122.2
O1-C2-C10: 120.4
C3-C2-C10: 117.5
C2-C3-C4: 120.0
C3-C4-C5: 124.3
C4-C5-O6: 113.2
C4-C5-C7: 109.9
O6-C5-C7: 110.4
C5-C7-C8: 120.9
C5-C7-O9: 113.8
C8-C7-O9: 59.9
C7-C8-O9: 59.1
C8-O9-C7: 61.1
C2-C10-C11: 130.2

O=C(/C=C\[C@@H](O)[C@H]1CO1)c1cccs1

bond: length (Å)
O1=C2: 1.225
C2-C3: 1.477
C3=C4: 1.340
C4-C5: 1.506
C5-O6: 1.412
C5-C7: 1.517
C7-C8: 1.457
C8-O9: 1.441
C2-C10: 1.470
C10:C11: 1.376
C11:C12: 1.414
C12:C13: 1.370
C13:S14: 1.704
O9-C7: 1.434
S14:C10: 1.719

angle: value (degrees)
O1-C2-C3: 122.2
O1-C2-C10: 120.2
C3-C2-C10: 117.6
C2-C3-C4: 123.4
C3-C4-C5: 127.5
C4-C5-O6: 110.0
C4-C5-C7: 110.2
O6-C5-C7: 110.4
C5-C7-C8: 120.7
C5-C7-O9: 113.5
C8-C7-O9: 59.8
C7-C8-O9: 59.3
C8-O9-C7: 60.9
C2-C10-C11: 130.2

O=C(/C=C\[C@@H](O)CCO)C(F)(F)F

bond: length (Å)
O1=C2: 1.210
C2-C3: 1.465
C3=C4: 1.343
C4-C5: 1.495
C5-O6: 1.418
C5-C7: 1.533
C7-C8: 1.512
C8-O9: 1.431
C2-C10: 1.544
C10-F11: 1.339
C10-F12: 1.319
C10-F13: 1.337

angle: value (degrees)
O1-C2-C3: 126.5
O1-C2-C10: 118.9
C3-C2-C10: 114.6
C2-C3-C4: 123.3
C3-C4-C5: 127.2
C4-C5-O6: 105.8
C4-C5-C7: 111.3
O6-C5-C7: 111.6
C5-C7-C8: 111.9
C7-C8-O9: 108.3
C2-C10-F11: 110.0
C2-C10-F12: 112.0
C2-C10-F13: 110.2
F11-C10-F12: 108.5

O=C(/C=C/[C@@H](O)CCO)C1CC1

bond: length (Å)
O1=C2: 1.220
C2-C3: 1.484
C3=C4: 1.334
C4-C5: 1.492
C5-O6: 1.412
C5-C7: 1.531
C7-C8: 1.513
C8-O9: 1.429
C2-C10: 1.484
C10-C11: 1.516
C11-C12: 1.485
C12-C10: 1.513

angle: value (degrees)
O1-C2-C3: 122.3
O1-C2-C10: 121.1
C3-C2-C10: 116.6
C2-C3-C4: 120.6
C3-C4-C5: 124.7
C4-C5-O6: 109.3
C4-C5-C7: 110.1
O6-C5-C7: 112.1
C5-C7-C8: 113.4
C7-C8-O9: 108.4
C2-C10-C11: 116.5
C2-C10-C12: 116.9
C11-C10-C12: 58.7
C10-C11-C12: 60.5